# Isomers (computed, gas phase, 298.15 K)

## C4H6F3NOS (±0.8 kJ/mol)

isomer,ΔH relative to the lowest isomer listed (kJ/mol)
C[S@@](=O)[C@@H]1N[C@H]1C(F)(F)F,0.0
C[S@@](=O)[C@H]1N[C@@H]1C(F)(F)F,2.4
C[S@@](=O)[C@@H]1N[C@@H]1C(F)(F)F,12.6
C[S@@](=O)[C@H]1N[C@H]1C(F)(F)F,14.0

## C15H16O2 (±1.1 kJ/mol)

isomer,ΔH relative to the lowest isomer listed (kJ/mol)
COC(=O)/C=C/C=C/C=C/Cc1ccccc1,0.0
COC(=O)/C=C/C=C/C=C\Cc1ccccc1,4.9
COC(=O)/C=C/C=C\C=C\Cc1ccccc1,5.9
COC(=O)/C=C/C=C\C=C/Cc1ccccc1,12.0

## C7H12O2S (±1.9 kJ/mol)

isomer,ΔH relative to the lowest isomer listed (kJ/mol)
CS/C=C(\O)CCC(C)=O,0.0
CC(=O)CC/C=C/[S@@](C)=O,91.5